## Geometry and vibrations, calculated (gas phase, Å, at the energy minimum)

### C[S@@](=O)[C@@H]1C=CCC[C@@H]1Cl, C7H11ClOS

Vibrational wavenumbers, cm⁻¹: 80, 81, 136, 167, 207, 226, 265, 296, 326, 351, 363, 431, 533, 586, 633, 692, 702, 774, 829, 874, 914, 945, 957, 972, 995, 1004, 1031, 1090, 1100, 1112, 1184, 1200, 1204, 1267, 1277, 1326, 1335, 1345, 1378, 1391, 1428, 1460, 1475, 1479, 1489, 1701, 3010, 3034, 3040, 3042, 3081, 3102, 3112, 3148, 3158, 3168, 3188
Zero-point energy: 106.8 kcal/mol
Entropy at 298.15 K (vibrations below 60 cm^-1 counted as 60): 419.7 J/(mol K)
Rotational constants (GHz): 1.550, 0.807, 0.631

21
C[S@@](=O)[C@@H]1C=CCC[C@@H]1Cl C7H11ClOS
H -0.2191 -1.9452 2.4694
O -2.6980 -1.1528 1.3685
C -0.4998 -0.0540 0.4413
H -1.2943 2.4664 -1.8020
C 1.5681 1.0445 -0.4331
C 0.7952 1.7713 -1.5253
H 0.4263 -2.8211 1.0293
H -0.4545 0.2502 1.4938
H 2.6006 0.8708 -0.7324
C -0.4638 -2.5249 1.5806
H -1.0341 -3.4070 1.8610
C -1.2566 0.9650 -0.3560
H 1.1569 2.7971 -1.6069
H 1.5090 -0.7969 0.6861
S -1.5495 -1.5598 0.5220
C -0.6770 1.7717 -1.2469
H 1.5808 1.6558 0.4735
C 0.9174 -0.2782 -0.0633
Cl 0.9314 -1.3719 -1.4968
H 0.9822 1.3004 -2.4934
H -2.3213 1.0186 -0.1695

### C[S@@](=O)[C@H]1C=CCC[C@@H]1Cl, C7H11ClOS

Vibrational wavenumbers, cm⁻¹: 51, 80, 144, 160, 193, 213, 259, 293, 326, 360, 376, 426, 523, 569, 663, 695, 723, 779, 825, 862, 902, 941, 950, 964, 993, 998, 1049, 1080, 1106, 1123, 1169, 1192, 1211, 1270, 1293, 1330, 1343, 1356, 1387, 1396, 1433, 1458, 1473, 1476, 1490, 1694, 3035, 3038, 3045, 3066, 3079, 3108, 3122, 3153, 3160, 3163, 3185
Zero-point energy: 106.9 kcal/mol
Entropy at 298.15 K (vibrations below 60 cm^-1 counted as 60): 423.5 J/(mol K)
Rotational constants (GHz): 1.512, 0.733, 0.631

21
C[S@@](=O)[C@H]1C=CCC[C@@H]1Cl C7H11ClOS
H 2.2791 -1.8165 -0.7467
C 1.4995 -1.2525 -0.2379
C -0.3022 0.4673 -0.5525
H 2.2848 -1.2188 1.7661
Cl 2.0165 0.8536 -1.8853
H -2.9612 1.3357 -0.6220
H 1.3738 1.0044 2.4268
C 0.0815 1.0023 0.7891
H -0.6560 1.2517 -1.2239
H -3.8868 0.0203 0.1476
H -0.5210 1.8006 1.2016
H -2.6722 0.9057 1.1029
O -2.0928 -1.0662 -1.8022
H 0.4318 -0.8501 -2.0805
C 1.1380 0.5516 1.4716
C 0.8215 -0.3137 -1.2195
H 0.7417 -1.9673 0.0945
H 3.0165 -0.0394 0.7047
C 2.0653 -0.5102 0.9666
C -2.9296 0.5339 0.1136
S -1.7283 -0.6923 -0.4145

### C[S@@](=O)[C@H]1C=CCC[C@H]1Cl, C7H11ClOS

Vibrational wavenumbers, cm⁻¹: 65, 85, 135, 171, 200, 206, 258, 279, 332, 363, 393, 410, 539, 588, 623, 686, 695, 779, 824, 873, 915, 942, 955, 972, 984, 1000, 1034, 1090, 1103, 1107, 1193, 1200, 1212, 1266, 1279, 1327, 1333, 1342, 1376, 1388, 1434, 1455, 1476, 1478, 1490, 1695, 3009, 3037, 3041, 3045, 3079, 3106, 3132, 3151, 3157, 3164, 3185
Zero-point energy: 106.7 kcal/mol
Entropy at 298.15 K (vibrations below 60 cm^-1 counted as 60): 421.9 J/(mol K)
Rotational constants (GHz): 1.584, 0.799, 0.632

21
C[S@@](=O)[C@H]1C=CCC[C@H]1Cl C7H11ClOS
H 0.1923 3.3309 2.3984
S -0.4917 1.1595 1.8480
H 2.5908 -1.2389 -0.9235
C 0.3370 2.7196 1.5113
Cl -0.9974 -1.9181 1.3680
H -2.1997 -0.3998 0.0743
H -0.1364 3.1920 0.6524
C -0.2269 0.4336 0.1905
H 0.6035 -2.9251 -0.7636
O -1.9397 1.4774 1.8922
H 1.4004 2.5625 1.3445
H -1.5986 -2.2426 -1.4666
H -1.0046 -0.7076 -2.0950
C 1.2011 0.0679 -0.0816
H 1.9781 0.7258 0.2848
C 1.5405 -1.0252 -0.7683
H 0.8237 -2.2458 -2.3588
C 0.5483 -1.9947 -1.3335
H -0.5735 1.2222 -0.4876
C -1.1728 -0.7468 0.0142
C -0.8745 -1.4468 -1.3001

### C=CCO/C=C\SC, C6H10OS

Vibrational wavenumbers, cm⁻¹: 25, 51, 94, 133, 161, 180, 245, 286, 372, 471, 558, 596, 696, 713, 741, 780, 905, 915, 956, 978, 988, 1006, 1016, 1041, 1089, 1173, 1248, 1315, 1328, 1349, 1380, 1414, 1454, 1468, 1496, 1499, 1672, 1697, 3011, 3056, 3087, 3146, 3147, 3150, 3160, 3168, 3204, 3248
Zero-point energy: 92.7 kcal/mol
Entropy at 298.15 K (vibrations below 60 cm^-1 counted as 60): 411.3 J/(mol K)
Rotational constants (GHz): 3.151, 0.928, 0.885

18
C=CCO/C=C\SC C6H10OS
H 0.8082 0.1788 1.7595
H -0.2516 2.3405 -0.8604
C -0.6040 1.7220 -0.0279
O -0.4597 0.3500 -0.3564
C 0.1093 2.0946 1.2349
H 2.1282 -1.3570 -1.5400
H -1.2538 -2.5512 -1.7809
H 1.2491 1.5591 2.9135
C 0.7085 0.0414 -0.9733
C 1.2112 -1.1960 -0.9927
C 0.7582 1.2294 2.0100
H -1.7027 -1.6905 -0.2868
H -1.6752 1.8939 0.0757
S 0.5383 -2.5939 -0.1754
H -1.6359 -3.4686 -0.3114
H 0.0622 3.1448 1.5010
C -1.1903 -2.5542 -0.6960
H 1.1999 0.8571 -1.4936